Computed bond strengths of C#CC=CCO (gas phase, 298.15 K, ±1.8 kJ/mol)

bond,radicals formed,bond dissociation enthalpy (kJ/mol)
C-O,C#CC=C[CH2] + [OH],313.2
C-H,C#CC=C[CH]O + [H],318.7
C-C,[CH]=CC#C + [CH2]O,417.5
C-H,C#C[C]=CCO + [H],425.6
O-H,C#CC=CC[O] + [H],441.2
C-H,C#CC=[C]CO + [H],464.8
C-H,[C]#CC=CCO + [H],545.5
C-C,[C]#C + [CH]=CCO,578.5